Computed forces (±0.00018 hartree/bohr), one bond to hydrogen stretched or pressed. Atoms in the order of the SMILES, hydrogens last

molecule,bond,relaxed length (bohr),length (bohr),"force on H, away from its neighbour (hartree/bohr)",energy above the relaxed shape (hartree)
C=C/C=C\C(=O)OC(C)=O,C9–H17,2.050,2.461,-0.0798,0.0200